Conformers, computed (isolated molecules, atoms numbered as in the SMILES, hydrogens last, from a machine-learned potential, ±0.1 kcal/mol)

C#C/N=C\C=C\[SiH3]:

{"conformer": "1", "shape": "N3-C4-C5-C6 180°", "energy_above_the_lowest_kcal_per_mol": 0.00}
{"conformer": "2", "shape": "N3-C4-C5-C6 1°", "energy_above_the_lowest_kcal_per_mol": 3.25}

Oc1ccc(Oc2ccccc2)o1:

{"conformer": "1", "shape": "H14-O1-C2-C3 172°; C4-C5-O6-C7 109°; C5-O6-C7-C8 171°", "energy_above_the_lowest_kcal_per_mol": 0.00}
{"conformer": "2", "shape": "H14-O1-C2-C3 0°; C4-C5-O6-C7 -108°; C5-O6-C7-C8 7°", "energy_above_the_lowest_kcal_per_mol": 0.83}
{"conformer": "3", "shape": "H14-O1-C2-C3 179°; C4-C5-O6-C7 6°; C5-O6-C7-C8 76°", "energy_above_the_lowest_kcal_per_mol": 1.86}
{"conformer": "4", "shape": "H14-O1-C2-C3 -7°; C4-C5-O6-C7 -23°; C5-O6-C7-C8 -53°", "energy_above_the_lowest_kcal_per_mol": 2.50}

CC[C@@H](C)[C@@]1(C(=O)OC)[C@@H]2CCC[C@@H]21:

{"conformer": "1", "shape": "C1-C2-C3-C4 175°; C2-C3-C5-C6 -59°; C3-C5-C6-O7 -83°; C5-C6-O8-C9 -178°", "energy_above_the_lowest_kcal_per_mol": 0.00}
{"conformer": "2", "shape": "C1-C2-C3-C4 55°; C2-C3-C5-C6 160°; C3-C5-C6-O7 88°; C5-C6-O8-C9 177°", "energy_above_the_lowest_kcal_per_mol": 2.97}
{"conformer": "3", "shape": "C1-C2-C3-C4 176°; C2-C3-C5-C6 -53°; C3-C5-C6-O7 99°; C5-C6-O8-C9 177°", "energy_above_the_lowest_kcal_per_mol": 3.71}
{"conformer": "4", "shape": "C1-C2-C3-C4 175°; C2-C3-C5-C6 -59°; C3-C5-C6-O7 -89°; C5-C6-O8-C9 -177°", "energy_above_the_lowest_kcal_per_mol": 3.82}
{"conformer": "5", "shape": "C1-C2-C3-C4 63°; C2-C3-C5-C6 -62°; C3-C5-C6-O7 92°; C5-C6-O8-C9 177°", "energy_above_the_lowest_kcal_per_mol": 4.26}